Electron affinities of radicals, calculated (gas phase, 298.15 K, ±1.9 kJ/mol)

radical: anion, electron affinity (kJ/mol)
- CSCN(C)C=C[NH]: CSCN(C)C=C[NH-], 102.0